# Proton affinities (calculated, isolated molecules, 298.15 K, ±0.5 kcal/mol)

## CSC=CC(=O)CCCO

| ion formed | atom | proton affinity (kcal/mol) |
| --- | --- | --- |
| CSC=CC(=[OH+])CCCO | O | 227.2 |
| C[SH+]C=CC(=O)CCCO | S | 192.1 |

## CSC=CC(C)=O

| ion formed | atom | proton affinity (kcal/mol) |
| --- | --- | --- |
| CSC=CC(C)=[OH+] | O | 215.1 |
| C[SH+]C=CC(C)=O | S | 191.5 |